**Conformers (calculated, gas phase, atoms numbered as in the SMILES, hydrogens last, ±0.1 kcal/mol)**

COC(=O)[C@@H]1CC[C@@H](C(C)=O)C1=O:

{"conformer": "1", "shape": "C1-O2-C3-O4 3°; O2-C3-C5-C6 -147°; C7-C8-C9-C10 -165°", "energy_above_the_lowest_kcal_per_mol": 0.00}
{"conformer": "2", "shape": "C1-O2-C3-O4 0°; O2-C3-C5-C6 -104°; C7-C8-C9-C10 -166°", "energy_above_the_lowest_kcal_per_mol": 0.32}
{"conformer": "3", "shape": "C1-O2-C3-O4 -2°; O2-C3-C5-C6 53°; C7-C8-C9-C10 -165°", "energy_above_the_lowest_kcal_per_mol": 0.88}
{"conformer": "4", "shape": "C1-O2-C3-O4 -1°; O2-C3-C5-C6 77°; C7-C8-C9-C10 -167°", "energy_above_the_lowest_kcal_per_mol": 0.90}

COC(=O)[C@@H]1CC[C@H](C(C)=O)C1=O:

{"conformer": "1", "shape": "C1-O2-C3-O4 3°; O2-C3-C5-C6 -148°; C7-C8-C9-C10 171°", "energy_above_the_lowest_kcal_per_mol": 0.00}
{"conformer": "2", "shape": "C1-O2-C3-O4 -1°; O2-C3-C5-C6 65°; C7-C8-C9-C10 171°", "energy_above_the_lowest_kcal_per_mol": 0.22}
{"conformer": "3", "shape": "C1-O2-C3-O4 3°; O2-C3-C5-C6 116°; C7-C8-C9-C10 171°", "energy_above_the_lowest_kcal_per_mol": 0.77}

COC(=O)[C@@H]1CC[C@@H](C(F)(F)F)C1=O:

{"conformer": "1", "shape": "C1-O2-C3-O4 3°; O2-C3-C5-C6 -149°; C7-C8-C9-F10 64°", "energy_above_the_lowest_kcal_per_mol": 0.00}
{"conformer": "2", "shape": "C1-O2-C3-O4 3°; O2-C3-C5-C6 -147°; C7-C8-C9-F10 -54°", "energy_above_the_lowest_kcal_per_mol": 0.00}
{"conformer": "3", "shape": "C1-O2-C3-O4 0°; O2-C3-C5-C6 -106°; C7-C8-C9-F10 59°", "energy_above_the_lowest_kcal_per_mol": 0.89}
{"conformer": "4", "shape": "C1-O2-C3-O4 -2°; O2-C3-C5-C6 60°; C7-C8-C9-F10 -55°", "energy_above_the_lowest_kcal_per_mol": 0.94}
{"conformer": "5", "shape": "C1-O2-C3-O4 -1°; O2-C3-C5-C6 72°; C7-C8-C9-F10 59°", "energy_above_the_lowest_kcal_per_mol": 1.49}

COC(=O)[C@@H]1CC[C@H](C(F)(F)F)C1=O:

{"conformer": "1", "shape": "C1-O2-C3-O4 2°; O2-C3-C5-C6 -163°; C7-C8-C9-F10 -66°", "energy_above_the_lowest_kcal_per_mol": 0.00}
{"conformer": "2", "shape": "C1-O2-C3-O4 3°; O2-C3-C5-C6 -152°; C7-C8-C9-F10 -179°", "energy_above_the_lowest_kcal_per_mol": 0.60}
{"conformer": "3", "shape": "C1-O2-C3-O4 -2°; O2-C3-C5-C6 61°; C7-C8-C9-F10 174°", "energy_above_the_lowest_kcal_per_mol": 0.97}
{"conformer": "4", "shape": "C1-O2-C3-O4 -2°; O2-C3-C5-C6 56°; C7-C8-C9-F10 61°", "energy_above_the_lowest_kcal_per_mol": 1.09}

COC(=O)[C@@H]1CC[C@@H](C=O)C1=O:

{"conformer": "1", "shape": "C1-O2-C3-O4 3°; O2-C3-C5-C6 -147°; C7-C8-C9-O10 -4°", "energy_above_the_lowest_kcal_per_mol": 0.00}
{"conformer": "2", "shape": "C1-O2-C3-O4 0°; O2-C3-C5-C6 -99°; C7-C8-C9-O10 -4°", "energy_above_the_lowest_kcal_per_mol": 0.36}
{"conformer": "3", "shape": "C1-O2-C3-O4 -2°; O2-C3-C5-C6 56°; C7-C8-C9-O10 -6°", "energy_above_the_lowest_kcal_per_mol": 0.88}
{"conformer": "4", "shape": "C1-O2-C3-O4 -1°; O2-C3-C5-C6 82°; C7-C8-C9-O10 -5°", "energy_above_the_lowest_kcal_per_mol": 0.94}

COC(=O)[C@@H]1CC[C@H](C=O)C1=O:

{"conformer": "1", "shape": "C1-O2-C3-O4 3°; O2-C3-C5-C6 -146°; C7-C8-C9-O10 9°", "energy_above_the_lowest_kcal_per_mol": 0.00}
{"conformer": "2", "shape": "C1-O2-C3-O4 -2°; O2-C3-C5-C6 58°; C7-C8-C9-O10 6°", "energy_above_the_lowest_kcal_per_mol": 0.39}
{"conformer": "3", "shape": "C1-O2-C3-O4 1°; O2-C3-C5-C6 87°; C7-C8-C9-O10 10°", "energy_above_the_lowest_kcal_per_mol": 0.62}
{"conformer": "4", "shape": "C1-O2-C3-O4 0°; O2-C3-C5-C6 -93°; C7-C8-C9-O10 17°", "energy_above_the_lowest_kcal_per_mol": 1.03}